Calculated bond strengths (gas phase, 298.15 K, from a machine-learned potential, ±0.5 kcal/mol)

**CC(C)(C)COCCc1ccccc1**

bond: radicals formed | bond dissociation enthalpy (kcal/mol)
C-C: [CH2]OCC(C)(C)C + [CH2]c1ccccc1 | 75.2
C-C: C[C](C)C + [CH2]OCCc1ccccc1 | 85.1
C-O: CC(C)(C)C[O] + [CH2]Cc1ccccc1 | 86.4
C-O: [CH2]C(C)(C)C + [O]CCc1ccccc1 | 87.6
C-C: [CH3] + C[C](C)COCCc1ccccc1 | 88.9
C-H: CC(C)(C)COC[CH]c1ccccc1 + [H] | 89.3
C-H: CC(C)(C)CO[CH]Cc1ccccc1 + [H] | 95.1
C-H: CC(C)(C)[CH]OCCc1ccccc1 + [H] | 95.9
C-H: [CH2]C(C)(C)COCCc1ccccc1 + [H] | 102.5
C-C: [CH2]COCC(C)(C)C + [c]1ccccc1 | 103.9
C-H: CC(C)(C)COCCc1c[c]ccc1 + [H] | 112.4
C-H: CC(C)(C)COCCc1cc[c]cc1 + [H] | 112.8
C-H: CC(C)(C)COCCc1[c]cccc1 + [H] | 112.8

**CC(C)(C)COCCl**

C-Cl: [CH2]OCC(C)(C)C + [Cl] | 83.5
C-O: CC(C)(C)C[O] + [CH2]Cl | 86.0
C-C: C[C](C)C + [CH2]OCCl | 86.8
C-O: [CH2]C(C)(C)C + [O]CCl | 87.6
C-C: [CH3] + C[C](C)COCCl | 88.4
C-H: CC(C)(C)CO[CH]Cl + [H] | 96.4
C-H: CC(C)(C)[CH]OCCl + [H] | 98.0
C-H: [CH2]C(C)(C)COCCl + [H] | 102.6

**CC(C)(C)COCN**

C-O: CC(C)(C)C[O] + [CH2]N | 83.2
C-C: C[C](C)C + [CH2]OCN | 84.2
C-O: [CH2]C(C)(C)C + NC[O] | 86.6
C-N: [CH2]OCC(C)(C)C + [NH2] | 87.8
C-C: [CH3] + C[C](C)COCN | 88.6
C-H: CC(C)(C)CO[CH]N + [H] | 94.8
C-H: CC(C)(C)[CH]OCN + [H] | 95.5
N-H: CC(C)(C)COC[NH] + [H] | 102.3
C-H: [CH2]C(C)(C)COCN + [H] | 102.5